Geometry (calculated, gas phase, Å, at the energy minimum)

18
C8H7N3
C 0.58 -3.00 1.83
C 0.27 -1.74 1.22
N 0.84 -4.01 2.32
H 0.52 2.26 -3.37
C 0.35 -0.56 1.97
N -0.48 2.49 -1.72
C -0.43 -0.47 -0.71
C 0.04 0.65 1.37
H -0.77 -0.45 -1.74
H -1.14 2.75 0.14
C -0.68 2.04 -0.54
C -0.34 0.71 0.02
N 0.10 1.68 -2.66
C -0.14 -1.69 -0.12
H 0.65 -0.61 3.00
H 0.77 1.01 -2.29
H 0.09 1.56 1.95
H -0.22 -2.61 -0.68

Structure: N#Cc1ccc(/C=N\N)cc1

24
C8H12ClNO2
C -1.92 1.28 1.97
H -2.00 -1.24 1.17
C 2.73 -0.82 -3.51
C -1.50 -0.82 2.04
Cl 3.30 -0.72 -5.19
C -0.11 0.51 0.25
O 1.59 -0.56 -1.19
H -0.88 0.32 -0.50
H 0.27 1.51 0.02
H -1.77 2.25 2.44
H 1.35 0.86 -4.04
C -2.44 0.11 2.83
C -0.68 0.43 1.64
H 3.58 -0.67 -2.85
H -2.12 0.21 3.86
O 1.44 -1.21 0.89
H 2.35 -1.83 -3.34
H 0.10 0.60 2.38
C 1.67 0.20 -3.25
H -0.98 -1.62 2.57
H -2.54 1.42 1.08
C 1.01 -0.48 0.05
H -3.51 -0.10 2.81
N 1.07 0.36 -2.13

Structure: O=C(CC1CCC1)O/N=C\CCl